**Geometry and vibrations (calculated, gas phase, Å, at the energy minimum)**

**C=C(COC)CO/C=C/NC(C)=O, C9H15NO3**

28
C=C(COC)CO/C=C/NC(C)=O C9H15NO3
C 0.711 -3.686 -0.046
C 1.005 -2.430 0.285
C 2.238 -2.076 1.055
O 2.975 -1.128 0.310
C 4.090 -0.661 1.032
C 0.126 -1.288 -0.111
O -0.242 -0.586 1.073
C -1.008 0.517 0.882
C -1.458 0.984 -0.286
N -2.249 2.140 -0.363
C -2.732 2.605 -1.552
C -3.589 3.842 -1.462
O -2.493 2.055 -2.611
H -0.201 -3.929 -0.574
H 1.378 -4.500 0.201
H 1.957 -1.644 2.023
H 2.840 -2.973 1.240
H 4.600 0.066 0.406
H 4.779 -1.478 1.268
H 3.782 -0.182 1.966
H -0.770 -1.647 -0.623
H 0.668 -0.607 -0.773
H -1.233 1.003 1.821
H -1.265 0.536 -1.246
H -2.486 2.631 0.480
H -4.595 3.589 -1.791
H -3.636 4.262 -0.459
H -3.193 4.587 -2.147

Frequencies (harmonic, cm-1): 25, 31, 50, 60, 69, 90, 97, 119, 170, 195, 213, 234, 247, 342, 361, 364, 401, 456, 461, 494, 573, 622, 627, 688, 725, 812, 902, 938, 943, 962, 978, 1003, 1011, 1018, 1041, 1058, 1065, 1164, 1187, 1202, 1226, 1231, 1262, 1265, 1275, 1307, 1340, 1350, 1398, 1408, 1425, 1466, 1479, 1481, 1495, 1500, 1508, 1509, 1521, 1540, 1717, 1735, 1750, 2987, 2995, 3019, 3028, 3050, 3056, 3069, 3140, 3142, 3147, 3148, 3187, 3237, 3254, 3656
Zero-point energy: 6.404 eV
Entropy at 298.15 K (vibrations below 60 cm^-1 counted as 60): 530.6 J/(mol K)
Rotational constants (GHz): 1.534, 0.270, 0.254

**CP(C)[C@H]1CNC1=O, C5H10NOP**

18
CP(C)[C@H]1CNC1=O C5H10NOP
C 0.218 -1.812 -0.077
P 0.390 -0.445 -1.294
C 2.137 0.020 -0.977
C -0.426 0.917 -0.354
C -1.939 0.741 -0.060
N -1.594 0.756 1.361
C -0.251 0.924 1.175
O 0.676 1.004 1.939
H -0.830 -2.089 0.031
H 0.750 -2.681 -0.461
H 0.625 -1.549 0.900
H 2.782 -0.788 -1.321
H 2.386 0.913 -1.549
H 2.318 0.207 0.082
H -0.171 1.869 -0.818
H -2.569 1.570 -0.374
H -2.364 -0.203 -0.402
H -2.140 0.647 2.199

Frequencies (harmonic, cm-1): 71, 104, 135, 168, 203, 210, 250, 288, 308, 415, 495, 614, 685, 726, 737, 778, 831, 882, 897, 946, 973, 987, 1012, 1063, 1161, 1167, 1184, 1233, 1299, 1319, 1333, 1396, 1465, 1473, 1480, 1486, 1536, 1837, 3029, 3033, 3058, 3097, 3116, 3120, 3123, 3124, 3130, 3626
Zero-point energy: 4.005 eV
Entropy at 298.15 K (vibrations below 60 cm^-1 counted as 60): 398.3 J/(mol K)
Rotational constants (GHz): 2.555, 1.431, 1.221

**C#Cc1cccc([S@](C)=O)c1, C9H8OS**

19
C#Cc1cccc([S@](C)=O)c1 C9H8OS
C 3.720 -1.572 0.720
C 2.554 -1.366 0.487
C 1.171 -1.126 0.211
C 0.209 -2.095 0.524
C -1.132 -1.869 0.244
C -1.537 -0.673 -0.343
C -0.580 0.288 -0.635
S -1.121 1.812 -1.409
C -0.973 2.829 0.069
O -2.571 1.670 -1.671
C 0.769 0.073 -0.382
H 4.745 -1.754 0.924
H 0.526 -3.022 0.979
H -1.864 -2.627 0.481
H -2.571 -0.470 -0.584
H -1.619 2.408 0.836
H 0.065 2.846 0.395
H -1.302 3.829 -0.206
H 1.511 0.817 -0.642

Frequencies (harmonic, cm-1): 42, 102, 115, 151, 196, 235, 265, 309, 352, 366, 446, 466, 489, 538, 590, 630, 664, 683, 696, 702, 816, 842, 907, 947, 953, 975, 1008, 1012, 1098, 1104, 1125, 1181, 1225, 1295, 1329, 1337, 1440, 1452, 1469, 1507, 1612, 1640, 2168, 3044, 3154, 3159, 3180, 3191, 3202, 3212, 3463
Zero-point energy: 3.849 eV
Entropy at 298.15 K (vibrations below 60 cm^-1 counted as 60): 423.9 J/(mol K)
Rotational constants (GHz): 2.032, 0.582, 0.484